Electron affinities of radicals (computed, isolated molecules, 298.15 K, machine-learned potential, ±0.02 eV)

{"radical": "N#C[C]1CCN(S)CC1", "anion": "N#C[C-]1CCN(S)CC1", "electron_affinity_ev": 1.557}
{"radical": "N#CC1CCN([S])CC1", "anion": "N#CC1CCN([S-])CC1", "electron_affinity_ev": 1.712}